# Heats of reaction, calculated (isolated molecules, 298.15 K, ±4 kJ/mol)

| reaction | type | ΔH (kJ/mol) | Gibbs energy of reaction (kJ/mol) |
| --- | --- | --- | --- |
| CS(=O)(=O)COC(=O)c1cccc(Br)c1 + ClCl = CS(=O)(=O)C(Cl)OC(=O)c1cccc(Br)c1 + Cl | chlorination of a saturated carbon | -106.4 | -104.7 |
| CS(=O)(=O)COC(=O)c1cccc(Br)c1 + ClCl = O=C(OCS(=O)(=O)CCl)c1cccc(Br)c1 + Cl | chlorination of a saturated carbon | -94.9 | -90.3 |
| CS(=O)(=O)COC(=O)c1cccc(C#N)c1 + ClCl = N#Cc1cccc(C(=O)OCS(=O)(=O)CCl)c1 + Cl | chlorination of a saturated carbon | -95.3 | -90.8 |
| CS(=O)(=O)COC(=O)c1cccc(C#N)c1 + O[N+](=O)[O-] = CS(=O)(=O)COC(=O)c1cc(C#N)cc([N+](=O)[O-])c1 + O | nitration of the aromatic ring with nitric acid | -108.6 | -101.3 |